## Bond strengths of N#Cc1cncs1 (calculated, isolated molecules, 298.15 K, ±0.4 kcal/mol)

bond: radicals formed | bond dissociation enthalpy (kcal/mol)
C-H: N#Cc1cn[c]s1 + hydrogen atom ([H]) | 112.0
C-H: N#Cc1[c]ncs1 + hydrogen atom ([H]) | 115.8
C-C: [C]#N + [c]1cncs1 | 136.6